**Calculated isomers (isolated molecules, 298.15 K, ±1 kJ/mol)**

C15H25NOS

{"isomer": "CC(=O)N[C@@H]1CCC[C@@H]2S[C@@]3(C(C)C)C[C@H]3C[C@@H]21", "relative_enthalpy_kj_per_mol": 0.0}
{"isomer": "CC(=O)N[C@@H]1CCC[C@@H]2S[C@]3(C(C)C)C[C@@H]3C[C@@H]21", "relative_enthalpy_kj_per_mol": 2.1}
{"isomer": "CC(=O)N[C@@H]1CCC[C@@H]2S[C@@]3(C(C)C)C[C@@H]3C[C@H]21", "relative_enthalpy_kj_per_mol": 118.2}

C9H9NO

{"isomer": "C#C/C=C\\O[C@@H](C=C)CC#N", "relative_enthalpy_kj_per_mol": 0.0}
{"isomer": "C#C/C=C/O[C@@H](C=C)CC#N", "relative_enthalpy_kj_per_mol": 1.7}